## Conformers, calculated (gas phase, atoms numbered as in the SMILES, hydrogens last, from a machine-learned potential, ±0.4 kJ/mol)

### CC(=O)OC/C(=N/O)C(C)C

| conformer | shape | ΔE (kJ/mol) |
| --- | --- | --- |
| 1 | C1-C2-O4-C5 179°; C2-O4-C5-C6 172°; O4-C5-C6-N7 118°; C6-N7-O8-H17 -179°; C5-C6-C9-C10 97° | 0.0 |
| 2 | C1-C2-O4-C5 180°; C2-O4-C5-C6 -171°; O4-C5-C6-N7 -108°; C6-N7-O8-H17 -179°; C5-C6-C9-C10 91° | 2.8 |
| 3 | C1-C2-O4-C5 -179°; C2-O4-C5-C6 86°; O4-C5-C6-N7 -126°; C6-N7-O8-H17 -180°; C5-C6-C9-C10 -96° | 4.4 |
| 4 | C1-C2-O4-C5 -179°; C2-O4-C5-C6 -110°; O4-C5-C6-N7 -119°; C6-N7-O8-H17 180°; C5-C6-C9-C10 116° | 5.8 |

### CC(=O)OC/C(=N\O)C(C)C

| conformer | shape | ΔE (kJ/mol) |
| --- | --- | --- |
| 1 | C1-C2-O4-C5 -180°; C2-O4-C5-C6 -80°; O4-C5-C6-N7 173°; C6-N7-O8-H17 -178°; C5-C6-C9-C10 -68° | 0.0 |
| 2 | C1-C2-O4-C5 -178°; C2-O4-C5-C6 -126°; O4-C5-C6-N7 -155°; C6-N7-O8-H17 177°; C5-C6-C9-C10 66° | 2.6 |
| 3 | C1-C2-O4-C5 -178°; C2-O4-C5-C6 72°; O4-C5-C6-N7 64°; C6-N7-O8-H17 178°; C5-C6-C9-C10 -67° | 5.5 |
| 4 | C1-C2-O4-C5 180°; C2-O4-C5-C6 -180°; O4-C5-C6-N7 84°; C6-N7-O8-H17 178°; C5-C6-C9-C10 56° | 6.2 |
| 5 | C1-C2-O4-C5 177°; C2-O4-C5-C6 175°; O4-C5-C6-N7 171°; C6-N7-O8-H17 -179°; C5-C6-C9-C10 69° | 6.6 |

### CC(=O)OC/C(=N/O)C(N)=O

| conformer | shape | ΔE (kJ/mol) |
| --- | --- | --- |
| 1 | C1-C2-O4-C5 176°; C2-O4-C5-C6 -80°; O4-C5-C6-N7 4°; C6-N7-O8-H17 -178°; C5-C6-C9-N10 -174°; hydrogen bond N10-H···O8 1.93 Å | 0.0 |
| 2 | C1-C2-O4-C5 -178°; C2-O4-C5-C6 79°; O4-C5-C6-N7 -2°; C6-N7-O8-H17 178°; C5-C6-C9-N10 169°; hydrogen bond N10-H···O8 1.94 Å | 0.1 |
| 3 | C1-C2-O4-C5 -177°; C2-O4-C5-C6 171°; O4-C5-C6-N7 115°; C6-N7-O8-H17 -179°; C5-C6-C9-N10 156°; hydrogen bond N10-H···O8 2.00 Å | 0.3 |

### CC(=O)OC/C(=N\O)C(N)=O

| conformer | shape | ΔE (kJ/mol) |
| --- | --- | --- |
| 1 | C1-C2-O4-C5 179°; C2-O4-C5-C6 176°; O4-C5-C6-N7 -82°; C6-N7-O8-H17 -178°; C5-C6-C9-N10 -177° | 0.0 |
| 2 | C1-C2-O4-C5 -179°; C2-O4-C5-C6 -177°; O4-C5-C6-N7 87°; C6-N7-O8-H17 178°; C5-C6-C9-N10 175° | 0.0 |
| 3 | C1-C2-O4-C5 180°; C2-O4-C5-C6 -167°; O4-C5-C6-N7 78°; C6-N7-O8-H17 178°; C5-C6-C9-N10 179° | 0.1 |
| 4 | C1-C2-O4-C5 178°; C2-O4-C5-C6 58°; O4-C5-C6-N7 59°; C6-N7-O8-H17 177°; C5-C6-C9-N10 167° | 0.4 |
| 5 | C1-C2-O4-C5 -174°; C2-O4-C5-C6 62°; O4-C5-C6-N7 -174°; C6-N7-O8-H17 180°; C5-C6-C9-N10 -161° | 1.9 |

### CC(=O)OC/C(=N/O)N(C)C

| conformer | shape | ΔE (kJ/mol) |
| --- | --- | --- |
| 1 | C1-C2-O4-C5 -179°; C2-O4-C5-C6 -175°; O4-C5-C6-N7 -124°; C6-N7-O8-H17 176°; C5-C6-N9-C10 13° | 0.0 |
| 2 | C1-C2-O4-C5 179°; C2-O4-C5-C6 173°; O4-C5-C6-N7 122°; C6-N7-O8-H17 -11°; C5-C6-N9-C10 99° | 2.9 |

### CC(=O)OC/C(=N\O)N(C)C

| conformer | shape | ΔE (kJ/mol) |
| --- | --- | --- |
| 1 | C1-C2-O4-C5 174°; C2-O4-C5-C6 -69°; O4-C5-C6-N7 154°; C6-N7-O8-H17 -174°; C5-C6-N9-C10 171° | 0.0 |
| 2 | C1-C2-O4-C5 178°; C2-O4-C5-C6 -178°; O4-C5-C6-N7 89°; C6-N7-O8-H17 178°; C5-C6-N9-C10 46° | 1.2 |
| 3 | C1-C2-O4-C5 -176°; C2-O4-C5-C6 178°; O4-C5-C6-N7 -88°; C6-N7-O8-H17 -177°; C5-C6-N9-C10 -47° | 1.3 |
| 4 | C1-C2-O4-C5 -177°; C2-O4-C5-C6 -133°; O4-C5-C6-N7 -90°; C6-N7-O8-H17 -177°; C5-C6-N9-C10 -42° | 2.6 |